Proton affinities, computed (gas phase, 298.15 K, from a machine-learned potential, ±1.8 kJ/mol)

**OCc1coc(CO)n1**

ion formed: atom; proton affinity (kJ/mol)
- OCc1coc(CO)[nH+]1: N; 924

**C#CN1CC1**

- C#C[NH+]1CC1: N; 860

**C=C=CS(C)(=O)=O**

- C=C=CS(C)(=O)=[OH+]: O; 815

**COC(C)(C)CC1CC1**

- C[OH+]C(C)(C)CC1CC1: O; 872

**COC(CBr)OC**

- COC(CBr)[OH+]C: O; 816

**ClC1=NOCC1**

- ClC1=[NH+]OCC1: N; 841
- ClC1=N[OH+]CC1: O; 761

**N#CC(N)CC1CCC1**

- N#CC([NH3+])CC1CCC1: N; 864
- [NH+]#CC(N)CC1CCC1: N; 805

**COCSCC=O**

- C[OH+]CSCC=O: O; 865
- COC[SH+]CC=O: S; 818